Computed bond strengths (isolated molecules, 298.15 K, ±1.7 kJ/mol):

C=C(C)CPO

bond: radicals formed; bond dissociation enthalpy (kJ/mol)
- C-P: [CH2]C(=C)C + O[PH]; 253
- P-H: C=C(C)C[P]O + hydrogen atom ([H]); 324
- O-H: C=C(C)CP[O] + hydrogen atom ([H]); 339
- C-H: C=C(C)[CH]PO + hydrogen atom ([H]); 372
- C-H: [CH2]C(=C)CPO + hydrogen atom ([H]); 373
- C-C: C=[C]C + [CH2]PO; 405
- O-P: C=C(C)C[PH] + hydroxyl radical ([OH]); 406
- C-C: C=[C]CPO + methyl radical ([CH3]); 416
- C-H: [CH]=C(C)CPO + hydrogen atom ([H]); 468

C=CCCP

- C-C: allyl radical ([CH2]C=C) + [CH2]P; 295
- C-P: [CH2]CC=C + [PH2]; 297
- P-H: C=CCC[PH] + hydrogen atom ([H]); 342
- C-H: C=C[CH]CP + hydrogen atom ([H]); 351
- C-H: C=CC[CH]P + hydrogen atom ([H]); 405
- C-C: vinyl radical ([CH]=C) + [CH2]CP; 412
- C-H: C=[C]CCP + hydrogen atom ([H]); 450
- C-H: [CH]=CCCP + hydrogen atom ([H]); 465

C=CCPC

- C-P: allyl radical ([CH2]C=C) + C[PH]; 244
- C-P: C=CC[PH] + methyl radical ([CH3]); 309
- P-H: C=CC[P]C + hydrogen atom ([H]); 338
- C-H: C=C[CH]PC + hydrogen atom ([H]); 356
- C-C: vinyl radical ([CH]=C) + [CH2]PC; 405
- C-H: [CH2]PCC=C + hydrogen atom ([H]); 410
- C-H: C=[C]CPC + hydrogen atom ([H]); 452
- C-H: [CH]=CCPC + hydrogen atom ([H]); 466

C=CCPC(C)C

- C-P: allyl radical ([CH2]C=C) + CC(C)[PH]; 246
- C-P: C=CC[PH] + isopropyl radical (C[CH]C); 294
- P-H: C=CC[P]C(C)C + hydrogen atom ([H]); 342
- C-C: C=CCP[CH]C + methyl radical ([CH3]); 355
- C-H: C=C[CH]PC(C)C + hydrogen atom ([H]); 356
- C-H: C=CCP[C](C)C + hydrogen atom ([H]); 393
- C-C: vinyl radical ([CH]=C) + [CH2]PC(C)C; 405
- C-H: [CH2]C(C)PCC=C + hydrogen atom ([H]); 419
- C-H: C=[C]CPC(C)C + hydrogen atom ([H]); 452
- C-H: [CH]=CCPC(C)C + hydrogen atom ([H]); 465